## Vibrations, calculated (gas phase, harmonic)

### CC(C)(C)c1ccc([Si](C)(C)CS)c2nsnc12, C13H20N2S2Si

Vibrational wavenumbers, cm⁻¹: 25, 32, 63, 81, 94, 100, 125, 155, 164, 170, 171, 179, 187, 193, 200, 225, 233, 260, 263, 276, 299, 318, 344, 368, 386, 416, 424, 511, 522, 525, 577, 580, 612, 653, 658, 664, 696, 710, 748, 764, 776, 806, 819, 836, 844, 864, 870, 871, 913, 927, 949, 957, 966, 970, 983, 1009, 1054, 1057, 1110, 1142, 1183, 1230, 1244, 1254, 1285, 1290, 1294, 1309, 1336, 1356, 1397, 1397, 1401, 1428, 1435, 1461, 1462, 1468, 1475, 1486, 1497, 1499, 1507, 1513, 1516, 1532, 1580, 1616, 2687, 3029, 3029, 3029, 3031, 3035, 3050, 3101, 3103, 3108, 3108, 3110, 3111, 3112, 3121, 3123, 3139, 3141, 3169, 3210
Zero-point energy: 191.1 kcal/mol
Entropy at 298.15 K (vibrations below 60 cm^-1 counted as 60): 620.0 J/(mol K)
Rotational constants (GHz): 0.502, 0.206, 0.185

### CC(C)(C)c1ccc2c(B(O)O)cccc2c1, C14H17BO2

Vibrational wavenumbers, cm⁻¹: 42, 46, 62, 111, 123, 183, 197, 203, 240, 260, 272, 301, 328, 331, 344, 362, 390, 415, 436, 478, 504, 514, 527, 532, 554, 567, 610, 650, 672, 698, 704, 777, 812, 820, 840, 853, 901, 925, 936, 946, 956, 962, 985, 990, 998, 1028, 1040, 1048, 1053, 1084, 1128, 1170, 1189, 1215, 1240, 1246, 1249, 1291, 1309, 1349, 1373, 1391, 1400, 1406, 1411, 1422, 1430, 1468, 1487, 1491, 1495, 1499, 1508, 1512, 1526, 1546, 1624, 1633, 1673, 3028, 3029, 3033, 3104, 3104, 3109, 3110, 3115, 3117, 3152, 3172, 3181, 3191, 3198, 3228, 3846, 3887
Zero-point energy: 178.5 kcal/mol
Entropy at 298.15 K (vibrations below 60 cm^-1 counted as 60): 520.5 J/(mol K)
Rotational constants (GHz): 0.950, 0.263, 0.218

### CC(C)(C)c1ccc2c(/N=N/c3ccccc3)ncnc2c1, C18H18N4

Vibrational wavenumbers, cm⁻¹: 18, 31, 40, 53, 79, 92, 146, 169, 189, 200, 232, 239, 265, 271, 280, 316, 331, 344, 359, 397, 409, 414, 443, 464, 498, 514, 528, 551, 558, 589, 622, 640, 669, 694, 699, 711, 780, 784, 815, 829, 849, 858, 884, 918, 931, 947, 948, 953, 957, 963, 984, 993, 996, 1011, 1018, 1041, 1047, 1053, 1054, 1096, 1114, 1152, 1170, 1174, 1185, 1227, 1245, 1246, 1264, 1295, 1306, 1332, 1339, 1345, 1370, 1399, 1401, 1409, 1431, 1442, 1476, 1488, 1488, 1491, 1494, 1507, 1513, 1515, 1522, 1529, 1545, 1605, 1615, 1638, 1645, 1670, 3030, 3031, 3035, 3107, 3107, 3112, 3114, 3116, 3118, 3185, 3188, 3189, 3196, 3204, 3209, 3213, 3219, 3220
Zero-point energy: 204.3 kcal/mol
Entropy at 298.15 K (vibrations below 60 cm^-1 counted as 60): 584.5 J/(mol K)
Rotational constants (GHz): 0.639, 0.119, 0.105

### CC(C)(C)c1ccc2c(c1)[C@]1([C@H](O)OC(F)(F)F)CCOC[C@@H]1N2, C17H22F3NO3

Vibrational wavenumbers, cm⁻¹: 31, 34, 39, 45, 65, 101, 102, 123, 152, 168, 189, 209, 227, 237, 253, 277, 296, 303, 306, 337, 348, 358, 364, 377, 386, 416, 432, 444, 450, 461, 467, 496, 518, 538, 551, 571, 612, 635, 640, 654, 656, 684, 732, 752, 765, 784, 830, 833, 856, 888, 908, 916, 927, 944, 955, 958, 962, 963, 1013, 1024, 1044, 1048, 1054, 1057, 1070, 1094, 1131, 1132, 1145, 1162, 1168, 1180, 1188, 1202, 1240, 1245, 1246, 1260, 1265, 1278, 1295, 1307, 1321, 1324, 1330, 1335, 1343, 1370, 1388, 1398, 1399, 1399, 1420, 1425, 1429, 1438, 1460, 1467, 1487, 1487, 1490, 1495, 1498, 1509, 1512, 1513, 1523, 1533, 1640, 1669, 2985, 2996, 3026, 3027, 3032, 3060, 3077, 3090, 3101, 3102, 3108, 3109, 3109, 3110, 3112, 3114, 3117, 3180, 3183, 3209, 3563, 3840
Zero-point energy: 237.6 kcal/mol
Entropy at 298.15 K (vibrations below 60 cm^-1 counted as 60): 636.4 J/(mol K)
Rotational constants (GHz): 0.383, 0.149, 0.133

### CC(C)(C)c1ccc2c(c1)[C@]1([C@@H](O)OC(F)(F)F)CCOC[C@@H]1N2, C17H22F3NO3

Vibrational wavenumbers, cm⁻¹: 26, 33, 38, 43, 72, 92, 109, 125, 157, 170, 191, 200, 232, 241, 245, 276, 280, 310, 329, 336, 340, 361, 366, 382, 393, 399, 431, 442, 452, 466, 469, 487, 515, 533, 555, 580, 626, 636, 639, 650, 658, 680, 734, 750, 767, 782, 830, 835, 858, 880, 908, 914, 935, 944, 955, 959, 960, 966, 1013, 1026, 1046, 1052, 1054, 1059, 1077, 1094, 1125, 1131, 1138, 1162, 1170, 1178, 1194, 1205, 1239, 1246, 1247, 1258, 1269, 1278, 1296, 1302, 1320, 1324, 1328, 1335, 1348, 1367, 1387, 1397, 1399, 1400, 1415, 1423, 1429, 1435, 1459, 1471, 1487, 1489, 1490, 1494, 1498, 1509, 1512, 1513, 1524, 1535, 1638, 1665, 2985, 2995, 3026, 3027, 3032, 3058, 3078, 3090, 3101, 3102, 3107, 3108, 3109, 3113, 3113, 3115, 3117, 3175, 3192, 3203, 3561, 3833
Zero-point energy: 237.6 kcal/mol
Entropy at 298.15 K (vibrations below 60 cm^-1 counted as 60): 634.6 J/(mol K)
Rotational constants (GHz): 0.276, 0.220, 0.156

### CC(C)(C)c1ccc2c(c1S)S[C@H](C=O)NC2, C13H17NOS2

Vibrational wavenumbers, cm⁻¹: 30, 53, 60, 88, 133, 163, 175, 192, 218, 229, 247, 258, 269, 296, 306, 324, 345, 374, 378, 387, 394, 418, 433, 469, 513, 526, 535, 560, 624, 658, 697, 738, 766, 774, 831, 837, 857, 900, 934, 947, 952, 964, 966, 970, 983, 1032, 1050, 1056, 1104, 1120, 1154, 1168, 1196, 1233, 1242, 1249, 1268, 1280, 1288, 1300, 1333, 1356, 1394, 1403, 1406, 1409, 1434, 1474, 1488, 1488, 1495, 1500, 1510, 1520, 1524, 1532, 1600, 1622, 1770, 2660, 2979, 3031, 3034, 3038, 3051, 3052, 3102, 3103, 3112, 3112, 3113, 3145, 3148, 3178, 3235, 3482
Zero-point energy: 173.5 kcal/mol
Entropy at 298.15 K (vibrations below 60 cm^-1 counted as 60): 545.3 J/(mol K)
Rotational constants (GHz): 0.708, 0.267, 0.235